# Bonds broken and formed, calculated (gas phase, 298.15 K, bond dissociation enthalpies in kJ/mol, ±2 kJ/mol)

NCCOC(=O)NCF + O (water) → O=C(NCF)OCO + CN (methylamine): ΔH 29.8 kJ/mol
  broken: C-C in NCCOC(=O)NCF 345.8, O-H in O (water) 496.4
  formed: C-O in O=C(NCF)OCO 424.6, C-H in CN (methylamine) 387.8

CC#CCC(N)=O + C (methane) → CC(N)=O (acetamide) + CC#CC: ΔH 11.4 kJ/mol
  broken: C-C in CC#CCC(N)=O 320.2, C-H in C (methane) 438.0
  formed: C-C in CC(N)=O (acetamide) 366.9, C-H in CC#CC 379.9